## Geometry and vibrations, calculated (gas phase, Å, at the energy minimum)

### CSc1ccc2c(c1)C[C@H](S(C)(=O)=O)CC2, C12H16O2S2

32
CSc1ccc2c(c1)C[C@H](S(C)(=O)=O)CC2 C12H16O2S2
H -0.7290 -3.2367 0.8303
H 0.6360 2.3748 -3.8129
H 1.4337 0.4269 0.8686
C -0.2536 -1.5051 2.0160
C 0.3637 0.5013 0.6585
C 0.0295 -0.3084 -0.5746
H 2.1956 1.5154 -3.6765
S 0.1888 0.7692 3.3880
H 0.0800 2.9458 4.1422
S 0.4814 0.1018 -4.6125
C -0.3967 0.0083 1.8812
C -0.9537 -2.1694 0.8389
C 0.1012 -0.4770 -2.9963
H -1.2904 2.5788 3.0629
C -0.5029 -1.7382 -2.9088
H -1.2898 -3.2391 -1.6154
H -0.7082 -2.2998 -3.8106
C 0.3576 0.2257 -1.8267
H 0.8094 -1.7553 2.0186
O -0.6031 0.2546 4.4688
H -2.0362 -2.0827 0.9714
H 0.1477 1.5524 0.4604
H -0.6807 -1.8442 2.9579
C -0.8277 -2.2614 -1.6727
H 1.6030 2.0464 -5.2590
C 1.3068 1.6616 -4.2864
H -1.4568 0.2714 1.8231
H 0.8198 1.2028 -1.8623
O 1.6193 0.6547 3.4315
C -0.5672 -1.5639 -0.4877
H 0.3404 2.9091 2.3789
C -0.2180 2.4802 3.2055

Harmonic vibrations (cm^-1): 34, 42, 56, 92, 100, 163, 169, 180, 205, 227, 253, 265, 277, 313, 313, 350, 361, 413, 439, 482, 500, 506, 532, 562, 614, 655, 710, 749, 755, 772, 786, 828, 866, 882, 914, 924, 945, 968, 974, 978, 983, 992, 1030, 1084, 1112, 1126, 1155, 1166, 1179, 1205, 1215, 1220, 1276, 1281, 1300, 1326, 1329, 1351, 1354, 1365, 1372, 1380, 1392, 1440, 1462, 1465, 1477, 1486, 1489, 1494, 1509, 1527, 1615, 1646, 3021, 3035, 3042, 3044, 3054, 3062, 3079, 3082, 3118, 3133, 3149, 3166, 3168, 3178, 3186, 3188
Zero-point energy: 7.108 eV
Entropy at 298.15 K (vibrations below 60 cm^-1 counted as 60): 530.9 J/(mol K)
Rotational constants (GHz): 0.946, 0.201, 0.173

### C/N=C(/CCOC)OC(F)(F)F, C6H10F3NO2

22
C/N=C(/CCOC)OC(F)(F)F C6H10F3NO2
F 3.6360 -2.1669 -0.0556
H -1.9321 0.2941 -0.2737
C -1.2753 0.5567 0.5606
C -3.0978 1.2678 1.8210
H -2.8250 2.3206 1.7012
H 0.5275 -0.1192 1.4824
C -0.0950 -0.3874 0.6289
F 1.9266 -2.3149 1.2334
C 1.2141 0.2712 -2.8345
H -3.5736 1.1286 2.7869
F 2.9415 -0.4334 1.0175
C 2.5568 -1.5292 0.3612
H -3.8023 0.9974 1.0287
H 2.2755 0.1529 -2.6214
H 1.0538 1.1837 -3.4001
O -1.9580 0.4408 1.7892
H -0.4480 -1.4037 0.8078
H -0.9372 1.5852 0.4009
H 0.8944 -0.5700 -3.4491
N 0.3995 0.3268 -1.6321
C 0.7078 -0.3622 -0.6313
O 1.8108 -1.2388 -0.7217

Harmonic vibrations (cm^-1): 11, 45, 54, 82, 91, 104, 133, 172, 226, 243, 254, 291, 316, 434, 442, 522, 533, 578, 630, 672, 718, 808, 828, 961, 996, 1059, 1092, 1107, 1126, 1129, 1173, 1186, 1188, 1214, 1236, 1238, 1282, 1293, 1322, 1357, 1439, 1447, 1483, 1486, 1497, 1500, 1514, 1515, 1529, 1779, 2996, 3012, 3044, 3049, 3054, 3067, 3114, 3114, 3143, 3144
Zero-point energy: 4.592 eV
Entropy at 298.15 K (vibrations below 60 cm^-1 counted as 60): 487.6 J/(mol K)
Rotational constants (GHz): 1.346, 0.501, 0.395

### OB(O)/C(=C\c1c[nH]cn1)N1CCCNC1, C9H15BN4O2

31
OB(O)/C(=C\c1c[nH]cn1)N1CCCNC1 C9H15BN4O2
C -2.8486 1.8464 -1.9374
H -3.3193 2.3419 -2.7854
H 3.7715 -3.0977 2.0887
H 3.8867 -1.5114 4.0553
N 3.2881 -1.3791 3.2624
B 0.4561 -1.7754 -0.4672
N -0.6308 0.4849 -0.7800
H 0.0355 2.3330 -0.1184
C -1.8459 -0.2039 -1.2370
N 2.3310 -1.7409 1.3089
H -1.5768 -1.2069 -1.5591
H -0.0064 -3.6370 -0.2974
H -3.5908 1.7986 -1.1358
C 1.8313 -0.5683 1.8426
O 1.1488 -2.0286 -1.6202
C -0.9093 1.8458 -0.3552
C 0.2072 -0.2872 0.0402
H 2.3029 0.4661 3.7716
C 3.1912 -2.1968 2.1849
H 1.6011 -1.2491 -1.9428
O -0.2343 -2.7981 0.1092
C -1.6243 2.6136 -1.4581
H -1.9060 3.6013 -1.0883
C 0.8328 0.2079 1.1315
H 0.6400 1.2051 1.5023
H -1.5209 1.8462 0.5617
H -0.9366 2.7554 -2.2948
C 2.4231 -0.3263 3.0566
H -1.9189 0.4823 -3.1244
N -2.5237 0.4743 -2.3116
H -2.5545 -0.2963 -0.4025

Harmonic vibrations (cm^-1): 41, 48, 62, 72, 110, 134, 152, 203, 215, 249, 294, 300, 325, 382, 407, 462, 479, 489, 497, 497, 551, 596, 613, 647, 682, 701, 714, 742, 773, 819, 832, 842, 869, 903, 911, 942, 948, 991, 1014, 1018, 1040, 1042, 1070, 1091, 1136, 1156, 1168, 1201, 1208, 1226, 1263, 1273, 1294, 1320, 1332, 1351, 1368, 1372, 1389, 1399, 1401, 1427, 1443, 1477, 1481, 1491, 1495, 1504, 1510, 1532, 1573, 1665, 2934, 2974, 3029, 3033, 3082, 3087, 3097, 3120, 3188, 3262, 3280, 3509, 3685, 3852, 3888
Zero-point energy: 7.020 eV
Entropy at 298.15 K (vibrations below 60 cm^-1 counted as 60): 510.8 J/(mol K)
Rotational constants (GHz): 1.123, 0.297, 0.252

### O=C(Nc1ncccn1)N(/C=N/OCO)c1cnccn1, C11H11N7O3

32
O=C(Nc1ncccn1)N(/C=N/OCO)c1cnccn1 C11H11N7O3
O 1.5176 1.5550 0.5589
C 0.6420 3.0364 -3.7672
N -0.0377 -0.0508 1.1117
C 1.6366 -2.4650 3.8835
C -1.0168 0.1519 -1.5102
N 0.2931 1.9889 -3.0107
C 0.2047 2.2051 -1.7117
H -0.8496 -0.5132 0.7052
N 0.0133 -2.0375 2.1963
C 0.5445 -2.8400 3.1149
N -1.6366 -0.7205 -0.8198
H 2.0639 -3.1244 4.6218
N 1.6238 -0.3579 2.7541
C 2.1435 -1.1959 3.6530
H 0.7144 2.8645 -4.8318
N -0.2060 1.1158 -0.8944
C 0.4504 3.4660 -1.1485
C -2.7018 -2.6941 -0.6917
C 0.5915 -0.8296 2.0695
H 0.3637 3.6265 -0.0849
N 0.7987 4.4979 -1.9008
C 0.9014 4.2773 -3.2177
H -1.0642 0.2042 -2.5897
H -1.2411 -2.8905 0.5684
C 0.5282 0.9145 0.3217
H 0.0816 -3.8119 3.2249
H 2.9920 -0.8217 4.2105
O -1.6319 -3.3907 -0.1626
H -3.2772 -3.3729 -1.3126
O -2.3070 -1.6578 -1.5906
H -3.3199 -2.2455 0.0880
H 1.1847 5.1160 -3.8373

Harmonic vibrations (cm^-1): 29, 40, 42, 63, 68, 72, 94, 114, 142, 178, 194, 212, 245, 269, 282, 334, 374, 406, 411, 425, 435, 472, 529, 534, 607, 620, 632, 642, 647, 720, 729, 763, 775, 809, 814, 837, 862, 870, 928, 948, 970, 978, 985, 1005, 1008, 1010, 1022, 1032, 1058, 1090, 1102, 1108, 1120, 1127, 1182, 1210, 1221, 1236, 1253, 1298, 1301, 1318, 1341, 1370, 1384, 1429, 1439, 1444, 1460, 1486, 1510, 1514, 1586, 1600, 1625, 1627, 1674, 1696, 1809, 3047, 3158, 3182, 3186, 3188, 3198, 3206, 3218, 3230, 3336, 3681
Zero-point energy: 6.473 eV
Entropy at 298.15 K (vibrations below 60 cm^-1 counted as 60): 577.0 J/(mol K)
Rotational constants (GHz): 0.475, 0.200, 0.145

### CCCSSCC(C)C, C7H16S2

25
CCCSSCC(C)C C7H16S2
C -0.5244 1.4597 -2.9352
H 0.3558 2.0063 -3.2730
H 0.5222 0.3882 -1.4149
H -1.0447 2.8634 -0.5964
H -1.3917 2.1134 -3.0462
H -1.4920 -0.1230 -0.0055
C 0.3479 -2.7635 2.2819
H -1.7031 -0.6882 -1.6676
H -0.1856 -3.0809 3.1762
S 1.9384 0.9163 1.1334
C 1.4632 -0.8376 1.1156
H 0.8804 -1.0426 0.2179
H -2.4936 0.7934 -1.1295
C -0.1509 2.2317 -0.6047
H -0.2947 -2.9557 1.4222
H 1.2347 -3.3899 2.1811
C -0.3750 1.0095 -1.4857
H -0.1724 -0.6800 2.4801
C 0.7247 -1.2900 2.3617
S 0.1608 1.9030 1.1545
H 1.3524 -1.1032 3.2341
C -1.5830 0.1970 -1.0429
H 2.4182 -1.3608 1.0189
H -0.6659 0.6034 -3.5943
H 0.6783 2.8297 -0.9819

Harmonic vibrations (cm^-1): 34, 59, 78, 94, 100, 188, 208, 226, 242, 244, 265, 286, 342, 384, 410, 427, 523, 721, 730, 744, 817, 856, 873, 919, 936, 970, 977, 1060, 1075, 1098, 1119, 1144, 1202, 1244, 1250, 1262, 1280, 1328, 1362, 1373, 1378, 1406, 1416, 1420, 1456, 1463, 1495, 1498, 1500, 1507, 1509, 1515, 1518, 3024, 3027, 3028, 3034, 3036, 3038, 3046, 3080, 3095, 3098, 3099, 3104, 3113, 3113, 3115, 3118
Zero-point energy: 5.994 eV
Entropy at 298.15 K (vibrations below 60 cm^-1 counted as 60): 468.0 J/(mol K)
Rotational constants (GHz): 1.463, 0.688, 0.563

### NN[C@H]1CC[C@H](/N=C\C2CCCC2)S1, C10H19N3S

33
NN[C@H]1CC[C@H](/N=C\C2CCCC2)S1 C10H19N3S
C -1.5030 1.6435 1.4160
H 3.9435 0.1384 -0.6541
C 1.7417 -0.4348 -2.4124
H -2.7440 1.6972 3.2273
H 2.9246 -3.3104 0.4697
C 0.6994 -0.0925 -1.3577
H 0.0434 -0.9496 -1.1814
C -3.7511 0.8058 1.4879
H -2.1477 0.1051 2.7674
H -4.3778 -0.0037 1.8570
H 2.1885 0.5003 -2.7521
H -3.6193 1.1797 -0.6615
C -2.5276 1.0517 2.3776
H -4.3693 1.7030 1.4577
S 1.6745 0.2166 0.1665
H -3.3921 -0.5057 -0.2476
C 3.2072 -0.6383 -0.4530
N -0.0698 1.0764 -1.7425
H -1.1490 -0.1940 0.3819
H -1.6426 2.2695 -1.3987
N 3.8156 -1.5424 0.4923
C -3.1805 0.5108 0.0803
H 2.3355 -2.2879 -1.4998
H 4.2407 -1.0236 1.2462
H 1.2695 -0.9139 -3.2702
C -1.0969 1.3883 -1.0569
H 2.0181 -2.1273 1.1620
H -1.7757 2.6726 1.1635
C 2.7772 -1.3201 -1.7462
C -1.6568 0.7493 0.1755
H -0.4836 1.6464 1.7974
N 2.9593 -2.5093 1.0832
H 3.6480 -1.5011 -2.3750

Harmonic vibrations (cm^-1): 21, 36, 38, 48, 94, 137, 163, 203, 218, 256, 282, 335, 353, 400, 412, 443, 502, 525, 540, 592, 599, 681, 687, 716, 780, 800, 854, 868, 892, 907, 912, 924, 945, 966, 977, 1002, 1014, 1024, 1044, 1049, 1072, 1098, 1110, 1142, 1168, 1176, 1206, 1209, 1219, 1235, 1258, 1276, 1283, 1298, 1314, 1322, 1324, 1328, 1336, 1338, 1350, 1369, 1384, 1399, 1415, 1488, 1493, 1494, 1498, 1501, 1518, 1522, 1676, 1700, 3018, 3027, 3044, 3046, 3047, 3055, 3061, 3063, 3077, 3083, 3094, 3104, 3104, 3111, 3113, 3118, 3412, 3553, 3572
Zero-point energy: 7.963 eV
Entropy at 298.15 K (vibrations below 60 cm^-1 counted as 60): 503.1 J/(mol K)
Rotational constants (GHz): 1.135, 0.319, 0.276